## Calculated reaction thermochemistry (gas phase, 298.15 K, ±3 kJ/mol)

reaction: type, ΔH (kJ/mol)
CS(=O)(=O)CC#CCF + hydrogen ([H][H]) ⇌ CS(=O)(=O)CC=CCF: hydrogenation of the C#C bond to C=C, -184.7
CS(=O)(=O)CC#CCF + methane (C) ⇌ fluoromethylacetylene (C#CCF) + CCS(C)(=O)=O: exchange of groups with methane, 17.1
CS(=O)(=O)CC#CCF + methane (C) ⇌ CC#CCF + dimethyl sulfone (CS(C)(=O)=O): exchange of groups with methane, -0.8
CS(=O)(=O)CC#CCF + chlorine (ClCl) ⇌ O=S(=O)(CCl)CC#CCF + hydrogen chloride (Cl): chlorination of a saturated carbon, -95.3
CS(=O)(=O)CC#CCF + chlorine (ClCl) ⇌ CS(=O)(=O)CC#CC(F)Cl + hydrogen chloride (Cl): chlorination of a saturated carbon, -113.8
CS(=O)(=O)CC#CCN + methane (C) ⇌ aminomethylacetylene (C#CCN) + CCS(C)(=O)=O: exchange of groups with methane, 16.8
CS(=O)(=O)CC#CCN + chlorine (ClCl) ⇌ CS(=O)(=O)C(Cl)C#CCN + hydrogen chloride (Cl): chlorination of a saturated carbon, -95.2
CS(=O)(=O)CC#CCN + chlorine (ClCl) ⇌ CS(=O)(=O)CC#CC(N)Cl + hydrogen chloride (Cl): chlorination of a saturated carbon, -132.0
CS(=O)(=O)CC#CCN + methane (C) ⇌ CC#CCN + dimethyl sulfone (CS(C)(=O)=O): exchange of groups with methane, 2.7
CS(=O)(=O)CC#CCN + hydrogen ([H][H]) ⇌ CS(=O)(=O)CC=CCN: hydrogenation of the C#C bond to C=C, -176.3
CS(=O)(=O)CC#CCS(C)(=O)=O + methane (C) ⇌ CC#CCS(C)(=O)=O + dimethyl sulfone (CS(C)(=O)=O): exchange of groups with methane, 15.6
CS(=O)(=O)CC#CCS(C)(=O)=O + methane (C) ⇌ C#CCS(C)(=O)=O + CCS(C)(=O)=O: exchange of groups with methane, 34.2
CS(=O)(=O)CC#CCS(C)(=O)=O + chlorine (ClCl) ⇌ CS(=O)(=O)CC#CC(Cl)S(C)(=O)=O + hydrogen chloride (Cl): chlorination of a saturated carbon, -83.4
CS(=O)(=O)CC#CCS(C)(=O)=O + hydrogen ([H][H]) ⇌ CS(=O)(=O)CC=CCS(C)(=O)=O: hydrogenation of the C#C bond to C=C, -176.7
CS(=O)(=O)CC#CCS(C)(=O)=O + chlorine (ClCl) ⇌ CS(=O)(=O)CC#CCS(=O)(=O)CCl + hydrogen chloride (Cl): chlorination of a saturated carbon, -96.8
CS(=O)(=O)CC#CCc1ccccc1 + hydrogen ([H][H]) ⇌ CS(=O)(=O)CC=CCc1ccccc1: hydrogenation of the C#C bond to C=C, -173.6
CS(=O)(=O)CC#CCc1ccccc1 + chlorine (ClCl) ⇌ CS(=O)(=O)CC#CCc1ccccc1Cl + hydrogen chloride (Cl): chlorination of the aromatic ring, -125.8
CS(=O)(=O)CC#CCc1ccccc1 + methane (C) ⇌ CC#CCS(C)(=O)=O + toluene (Cc1ccccc1): exchange of groups with methane, 11.8
CS(=O)(=O)CC#CCc1ccccc1 + chlorine (ClCl) ⇌ CS(=O)(=O)C(Cl)C#CCc1ccccc1 + hydrogen chloride (Cl): chlorination of a saturated carbon, -96.3
CS(=O)(=O)CC#CCc1ccccc1 + methane (C) ⇌ propargylbenzene (C#CCc1ccccc1) + CCS(C)(=O)=O: exchange of groups with methane, 25.6
CS(=O)(=O)CC#CCc1ccccc1 + nitric acid (O[N+](=O)[O-]) ⇌ CS(=O)(=O)CC#CCc1ccccc1[N+](=O)[O-] + water (O): nitration of the aromatic ring with nitric acid, -118.1
CS(=O)(=O)CC#CCc1ccccc1 + chlorine (ClCl) ⇌ CS(=O)(=O)CC#CC(Cl)c1ccccc1 + hydrogen chloride (Cl): chlorination of a saturated carbon, -108.6
CS(=O)(=O)CC#CCc1ccccc1 + nitric acid (O[N+](=O)[O-]) ⇌ CS(=O)(=O)CC#CCc1cccc([N+](=O)[O-])c1 + water (O): nitration of the aromatic ring with nitric acid, -127.5
CSCC#CCC(C)(C)C + chlorine (ClCl) ⇌ CSCC#CC(Cl)C(C)(C)C + hydrogen chloride (Cl): chlorination of a saturated carbon, -114.8
CSCC#CCC(C)(C)C + hydrogen ([H][H]) ⇌ CSCC=CCC(C)(C)C: hydrogenation of the C#C bond to C=C, -164.5
CSCC#CCC(C)(C)C + methane (C) ⇌ C#CCC(C)(C)C + CCSC: exchange of groups with methane, 25.0
CSCC#CCC(C)(C)C + chlorine (ClCl) ⇌ CSCC#CCC(C)(C)CCl + hydrogen chloride (Cl): chlorination of a saturated carbon, -125.1
CSCC#CCC(C)(C)C + hydrogen peroxide (OO) ⇌ CS(=O)CC#CCC(C)(C)C + water (O): oxidation of the sulfur atom with hydrogen peroxide, -221.8
CSCC#CCC(C)(C)C + methane (C) ⇌ CC#CCSC + neopentane (CC(C)(C)C): exchange of groups with methane, 14.2
CSCC#CCC(C)=O + hydrogen peroxide (OO) ⇌ CC(=O)CC#CCS(C)=O + water (O): oxidation of the sulfur atom with hydrogen peroxide, -223.1
CSCC#CCC(C)=O + methane (C) ⇌ C#CCSC + 2-butanone (CCC(C)=O): exchange of groups with methane, 22.5
CSCC#CCC(C)=O + methylamine (CN) ⇌ CN=C(C)CC#CCSC + water (O): imine formation with methylamine, -1.7
CSCC#CCC(C)=O + hydroxylamine (NO) ⇌ CSCC#CCC(C)=NO + water (O): oxime formation, -45.6
CSCC#CCC(C)=O + hydrogen ([H][H]) ⇌ CSCC#CCC(C)O: hydrogenation of the C=O bond, -68.5
CSCC#CCC(C)=O + hydrogen ([H][H]) ⇌ CSCC=CCC(C)=O: hydrogenation of the C#C bond to C=C, -174.1
CSCC#CCC(C)=O + water (O) ⇌ CSCC#CCC(C)(O)O: hydration of the carbonyl group, -33.2
CSCC#CCC(C)=O + methanol (CO) ⇌ COC(C)(O)CC#CCSC: addition of methanol to the carbonyl group, -45.8
CSCC#CCC(C)C + methane (C) ⇌ ethane (CC) + CCCC#CCSC: exchange of groups with methane, 19.5
CSCC#CCC(C)C + chlorine (ClCl) ⇌ CSCC#CC(Cl)C(C)C + hydrogen chloride (Cl): chlorination of a saturated carbon, -117.6
CSCC#CCC(C)C + hydrogen ([H][H]) ⇌ CSCC=CCC(C)C: hydrogenation of the C#C bond to C=C, -167.2
CSCC#CCC(C)C + chlorine (ClCl) ⇌ CSCC#CCC(C)(C)Cl + hydrogen chloride (Cl): chlorination of a saturated carbon, -140.0
CSCC#CCC(C)C + methane (C) ⇌ CC#CCSC + isobutane (CC(C)C): exchange of groups with methane, 13.1
CSCC#CCC(C)C + hydrogen peroxide (OO) ⇌ CC(C)CC#CCS(C)=O + water (O): oxidation of the sulfur atom with hydrogen peroxide, -222.1
CSCC#CCC(F)(F)F + chlorine (ClCl) ⇌ CSC(Cl)C#CCC(F)(F)F + hydrogen chloride (Cl): chlorination of a saturated carbon, -108.3
CSCC#CCC(F)(F)F + methane (C) ⇌ CC#CCSC + CC(F)(F)F: exchange of groups with methane, -4.7
CSCC#CCC(F)(F)F + hydrogen peroxide (OO) ⇌ CS(=O)CC#CCC(F)(F)F + water (O): oxidation of the sulfur atom with hydrogen peroxide, -220.4
CSCC#CCC(F)(F)F + chlorine (ClCl) ⇌ FC(F)(F)CC#CCSCCl + hydrogen chloride (Cl): chlorination of a saturated carbon, -115.8
CSCC#CCC(F)(F)F + hydrogen ([H][H]) ⇌ CSCC=CCC(F)(F)F: hydrogenation of the C#C bond to C=C, -179.3
CSCC#CCC(F)(F)F + methane (C) ⇌ CCC#CCSC + fluoroform (FC(F)F): exchange of groups with methane, 31.3
CSCC#CCC1CC1 + hydrogen ([H][H]) ⇌ CCCCC#CCSC: opening of the three-membered ring with hydrogen, -152.5
CSCC#CCC1CC1 + hydrogen ([H][H]) ⇌ CSCC=CCC1CC1: hydrogenation of the C#C bond to C=C, -169.9
CSCC#CCC1CC1 + chlorine (ClCl) ⇌ CSCC#CCC1CC1Cl + hydrogen chloride (Cl): chlorination of a saturated carbon, -117.9
CSCC#CCC1CC1 + chlorine (ClCl) ⇌ ClCSCC#CCC1CC1 + hydrogen chloride (Cl): chlorination of a saturated carbon, -117.0
CSCC#CCC1CC1 + hydrogen peroxide (OO) ⇌ CS(=O)CC#CCC1CC1 + water (O): oxidation of the sulfur atom with hydrogen peroxide, -223.1
CSCC#CCC1CC1 + methane (C) ⇌ C#CCSC + ethylcyclopropane (CCC1CC1): exchange of groups with methane, 28.9
CSCC#CCC1CC1 + methane (C) ⇌ CC#CCSC + methylcyclopropane (CC1CC1): exchange of groups with methane, 11.5
CSCC#CCC1CC1 + hydrogen ([H][H]) ⇌ CSCC#CCC(C)C: opening of the three-membered ring with hydrogen, -161.0
CSCC#CCN(C)C + methane (C) ⇌ CC#CCSC + trimethylamine (CN(C)C): exchange of groups with methane, 12.4
CSCC#CCN(C)C + methane (C) ⇌ C#CCSC + CCN(C)C: exchange of groups with methane, 27.3
CSCC#CCN(C)C + hydrogen peroxide (OO) ⇌ CN(C)CC#CCS(C)=O + water (O): oxidation of the sulfur atom with hydrogen peroxide, -221.4
CSCC#CCN(C)C + chlorine (ClCl) ⇌ CSCC#CCN(C)CCl + hydrogen chloride (Cl): chlorination of a saturated carbon, -139.7
CSCC#CCN(C)C + hydrogen ([H][H]) ⇌ CSCC=CCN(C)C: hydrogenation of the C#C bond to C=C, -172.5
CSCC#CCN(C)C + chlorine (ClCl) ⇌ CSCC#CC(Cl)N(C)C + hydrogen chloride (Cl): chlorination of a saturated carbon, -137.4
CSCC#CCNC(C)=O + chlorine (ClCl) ⇌ CSCC#CC(Cl)NC(C)=O + hydrogen chloride (Cl): chlorination of a saturated carbon, -118.6
CSCC#CCNC(C)=O + water (O) ⇌ acetic acid (CC(=O)O) + CSCC#CCN: hydrolysis of the C(=O)-N bond, 20.7
CSCC#CCNC(C)=O + chlorine (ClCl) ⇌ CSCC#CCNC(=O)CCl + hydrogen chloride (Cl): chlorination of a saturated carbon, -109.7
CSCC#CCNC(C)=O + methane (C) ⇌ C#CCSC + CCNC(C)=O: exchange of groups with methane, 19.3
CSCC#CCNC(C)=O + hydrogen ([H][H]) ⇌ CSCC=CCNC(C)=O: hydrogenation of the C#C bond to C=C, -177.3
CSCC#CCNC(C)=O + hydrogen peroxide (OO) ⇌ CC(=O)NCC#CCS(C)=O + water (O): oxidation of the sulfur atom with hydrogen peroxide, -222.7
CSCC#CCO + methane (C) ⇌ CC#CCO + dimethyl sulfide (CSC): exchange of groups with methane, 7.2
CSCC#CCO + methane (C) ⇌ CC#CCSC + methanol (CO): exchange of groups with methane, 11.0
CSCC#CCO ⇌ CSCC#CC=O + hydrogen ([H][H]): loss of hydrogen from the alcohol, 76.5
CSCC#CCO + hydrogen peroxide (OO) ⇌ CS(=O)CC#CCO + water (O): oxidation of the sulfur atom with hydrogen peroxide, -220.7
CSCC#CCO + chlorine (ClCl) ⇌ OCC#CCSCCl + hydrogen chloride (Cl): chlorination of a saturated carbon, -116.7
CSCC#CCO + hydrogen ([H][H]) ⇌ CSCC=CCO: hydrogenation of the C#C bond to C=C, -178.1
CSCC#CCO + chlorine (ClCl) ⇌ CSC(Cl)C#CCO + hydrogen chloride (Cl): chlorination of a saturated carbon, -109.4